Computed enthalpies of isomers (isolated molecules, 298.15 K, from a machine-learned potential, ±1.8 kJ/mol)

C8H14O3S

| isomer | relative enthalpy (kJ/mol) |
| --- | --- |
| O=C(O)[C@H]1C[C@H](S)C[C@@H]1CCO | 0.0 |
| CC(=O)[C@H]1CCC[C@@H]1S(C)(=O)=O | 63.5 |
| COC(=O)[C@H]1CC[C@H]([S@@](C)=O)C1 | 94.7 |
| C=C[C@H]1CCC[C@H](S(C)(=O)=O)O1 | 162.5 |
| CS(=O)(=O)[C@H]1[C@H]2CC[C@@H](CO)[C@H]21 | 183.6 |
| C=C[C@H](O)C[C@H](C=C)S(C)(=O)=O | 203.3 |

C17H24N2O2S

| isomer | relative enthalpy (kJ/mol) |
| --- | --- |
| Cc1ccc(C(=O)O)cc1/C=N/[C@H]1CCS[C@H](CN)[C@@H](C)C1 | 0.0 |
| Cc1ccc(C(=O)O)cc1/C=N/[C@H]1CCS[C@@H](CN)[C@H](C)C1 | 3.6 |
| Cc1ccc(C(=O)O)cc1/C=N\[C@H]1CCS[C@H](CN)[C@@H](C)C1 | 12.9 |
| Cc1ccc(C(=O)O)cc1/C=N\[C@H]1CCS[C@H](CN)[C@H](C)C1 | 19.4 |